Calculated bonds broken and formed (isolated molecules, 298.15 K, bond dissociation enthalpies in kcal/mol, machine-learned potential, ±0.5 kcal/mol)

N#CCC(N)C#N + ClCl → Cl + N#CC(N)C(Cl)C#N; broken H-C in N#CCC(N)C#N 95.8, Cl-Cl in ClCl 57.8; formed H-Cl in Cl 103.0, C-Cl in N#CC(N)C(Cl)C#N 72.7; ΔH 153.6 - 175.7 = -22.1 kcal/mol